# Effects of one substituent (computed, isolated molecules, 298.15 K, machine-learned potential, ±0.02 eV)

## Bond dissociation enthalpy

substituent,molecule,product,bond dissociation enthalpy (eV)
vinyl,C=Cc1cccc(C(=O)NCCN)c1,C=Cc1cc[c]c(C(=O)NCCN)c1 + [H],4.835
carboxy,NCCNC(=O)c1cccc(C(=O)O)c1,NCCNC(=O)c1[c]ccc(C(=O)O)c1 + [H],4.847
methylthio,CSc1cccc(C(=O)NCCN)c1,CSc1cc[c]c(C(=O)NCCN)c1 + [H],4.849
fluoro,NCCNC(=O)c1cccc(F)c1,NCCNC(=O)c1[c]ccc(F)c1 + [H],4.864
nitro,NCCNC(=O)c1cccc([N+](=O)[O-])c1,NCCNC(=O)c1[c]ccc([N+](=O)[O-])c1 + [H],4.960

substituent,molecule,product,bond dissociation enthalpy (eV)
methylthio,CSc1cc2ccccc2o1,CSc1cc2cc[c]cc2o1 + [H],4.902
H,c1ccc2occc2c1,[c]1ccc2ccoc2c1 + [H],4.903
ethynyl,C#Cc1cc2ccccc2o1,C#Cc1cc2cc[c]cc2o1 + [H],4.905
bromo,Brc1cc2ccccc2o1,Brc1cc2cc[c]cc2o1 + [H],4.911
trifluoromethyl,FC(F)(F)c1cc2ccccc2o1,FC(F)(F)c1cc2cc[c]cc2o1 + [H],4.912

## Imine formation with methylamine with CN

substituent,molecule,product,reaction enthalpy (eV)
methoxy,COC(CC=O)CCO,CN=CCC(CCO)OC + O,-0.250
cyclobutyl,O=CCC(CCO)C1CCC1,CN=CCC(CCO)C1CCC1 + O,-0.223
H,O=CCCCCO,CN=CCCCCO + O,-0.196
methyl,CC(CC=O)CCO,CN=CCC(C)CCO + O,-0.181
dimethylphosphino,CP(C)C(CC=O)CCO,CN=CCC(CCO)P(C)C + O,-0.145